# Computed tautomers (isolated molecules, 298.15 K, ±0.2 to 1 kcal/mol)

tautomer A	tautomer B	ΔH (A to B) (kcal/mol)	ΔG (A to B) (kcal/mol)
O=C(Cc1ccccc1)OP(=O)(O)O	O=P(O)(O)OC(O)=Cc1ccccc1	21.1	20.8
C=CCC(=O)O	C=CC=C(O)O	20.2	20.3
CSc1cccc(S(=O)(=O)NC[N+](=O)[O-])c1	CSc1cccc(S(=O)(=O)NC=[N+]([O-])O)c1	12.5	11.9
CSCOC(=O)NCC=O	CSCOC(O)=NC=CO	22.6	23.4
CSCOC(=O)NCC=O	CSCOC(=O)NC=CO	3.7	4.9
CSCOC(=O)NCC=O	CSCOC(O)=NCC=O	19.4	20.0
O=Cc1cccc2ccc(S)cc12	O=CC1C=CC=C2C=CC(=S)C=C21	36.4	35.9
O=Cc1cccc2ccc(S)cc12	O=Cc1cccc2c1CC(=S)C=C2	17.0	17.0
O=Cc1cccc2ccc(S)cc12	OC=c1cccc2c1=CC(=S)C=C2	30.8	31.4
CSC1(C(=O)C2CCC(C(=O)O)CC2)Cc2nc3cc[nH]c3cc21	CSC1(C(=O)C2CCC(=C(O)O)CC2)Cc2[nH]c3ccnc-3cc21	41.7	41.6
CSC1(C(=O)C2CCC(C(=O)O)CC2)Cc2nc3cc[nH]c3cc21	CSC1(C(O)=C2CCC(=C(O)O)CC2)Cc2[nH]c3ccnc-3cc21	55.4	55.2
CSC1(C(=O)C2CCC(C(=O)O)CC2)Cc2nc3cc[nH]c3cc21	CSC1(C(O)=C2CCC(C(=O)O)CC2)Cc2[nH]c3ccnc-3cc21	29.9	30.2
CSC1(C(=O)C2CCC(C(=O)O)CC2)Cc2nc3cc[nH]c3cc21	CSC1(C(O)=C2CCC(=C(O)O)CC2)Cc2nc3cc[nH]c3cc21	39.4	38.9
CC(=O)CCC(=N)O	CC(O)=CCC(=N)O	9.3	10.1
CC(=O)CCC(=N)O	CC(O)=CCC(N)=O	-5.1	-4.4
CC(=O)CCC(=N)O	CC(O)=CC=C(N)O	15.8	16.3
CC(=O)CCC(=N)O	C=C(O)CC=C(N)O	22.6	23.2
O=C(F)CCl	OC(F)=CCl	19.2	19.8
CC(=O)OC=CCN	C=C(O)OC=CCN	25.9	26.6
c1ccc2[nH]ncc2c1	c1ccc2n[nH]cc2c1	4.5	4.6
COC(=O)CC(=O)ON=C[N+](=O)[O-]	COC(O)=CC(=O)ON=C=[N+]([O-])O	46.3	46.3
COC(=O)CC(=O)ON=C[N+](=O)[O-]	COC(=O)CC(=O)ON=C=[N+]([O-])O	38.3	37.1
COC(=O)CC(=O)ON=C[N+](=O)[O-]	COC(O)=CC(=O)ON=C[N+](=O)[O-]	8.4	9.0
COC(=O)CC(=O)ON=C[N+](=O)[O-]	COC(=O)C=C(O)ON=C[N+](=O)[O-]	17.0	17.0
C=CC(CC(C=C)[Si](C)(C)C)C(=O)O	C=CC(CC(C=C)[Si](C)(C)C)=C(O)O	19.4	20.3